**Calculated reaction enthalpies from bond strengths (isolated molecules, 298.15 K, bond dissociation enthalpies in kJ/mol, ±1.9 kJ/mol)**

COc1cnns1 + methane (C) -> ethane (CC) + Oc1cnns1; broken C-O in COc1cnns1 250, C-H in methane (C) 438; formed C-C in ethane (CC) 377, O-H in Oc1cnns1 337; ΔH 688 - 714 = -26 kJ/mol